Bond lengths and angles (calculated, gas phase, atoms numbered as in the SMILES, hydrogens last):

CC(C)[C@@H]1COC(=O)[C@@H]1c1ccc(F)cc1:

bond: length (Å)
C1-C2: 1.526
C2-C3: 1.524
C2-C4: 1.524
C4-C5: 1.527
C5-O6: 1.435
O6-C7: 1.358
C7=O8: 1.194
C7-C9: 1.524
C9-C10: 1.512
C10:C11: 1.394
C11:C12: 1.390
C12:C13: 1.382
C13-F14: 1.342
C13:C15: 1.383
C15:C16: 1.390
C9-C4: 1.543
C16:C10: 1.397
C1-H17: 1.092
C1-H18: 1.089
C1-H19: 1.090
C2-H20: 1.094
C3-H21: 1.090
C3-H22: 1.092
C3-H23: 1.088
C4-H24: 1.095
C5-H25: 1.092
C5-H26: 1.086
C9-H27: 1.088
C11-H28: 1.082
C12-H29: 1.080
C15-H30: 1.080
C16-H31: 1.082

angle: value (degrees)
C1-C2-C3: 109.9
C1-C2-C4: 110.6
C3-C2-C4: 110.8
C2-C4-C5: 114.3
C2-C4-C9: 117.7
C5-C4-C9: 101.5
C4-C5-O6: 106.0
C5-O6-C7: 110.6
O6-C7-O8: 122.3
O6-C7-C9: 109.6
O8-C7-C9: 128.0
C7-C9-C10: 109.9
C7-C9-C4: 101.9
C10-C9-C4: 115.4

CC(C)[C@@H]1COC(=O)[C@H]1c1ccc(F)cc1:

bond: length (Å)
C1-C2: 1.524
C2-C3: 1.526
C2-C4: 1.526
C4-C5: 1.528
C5-O6: 1.434
O6-C7: 1.354
C7=O8: 1.194
C7-C9: 1.528
C9-C10: 1.503
C10:C11: 1.395
C11:C12: 1.388
C12:C13: 1.384
C13-F14: 1.343
C13:C15: 1.381
C15:C16: 1.391
C9-C4: 1.533
C16:C10: 1.392
C1-H17: 1.090
C1-H18: 1.092
C1-H19: 1.088
C2-H20: 1.096
C3-H21: 1.090
C3-H22: 1.089
C3-H23: 1.092
C4-H24: 1.095
C5-H25: 1.086
C5-H26: 1.093
C9-H27: 1.096
C11-H28: 1.082
C12-H29: 1.080
C15-H30: 1.080
C16-H31: 1.082

angle: value (degrees)
C1-C2-C3: 110.1
C1-C2-C4: 112.0
C3-C2-C4: 110.4
C2-C4-C5: 113.0
C2-C4-C9: 116.3
C5-C4-C9: 101.2
C4-C5-O6: 106.4
C5-O6-C7: 110.3
O6-C7-O8: 122.5
O6-C7-C9: 109.6
O8-C7-C9: 127.9
C7-C9-C10: 112.0
C7-C9-C4: 102.9
C10-C9-C4: 117.8

CC(=O)n1nc(C(N)=O)nc1/N=N\c1ccncc1S(N)(=O)=O:

bond: length (Å)
C1-C2: 1.491
C2=O3: 1.203
C2-N4: 1.422
N4:N5: 1.356
N5:C6: 1.313
C6-C7: 1.496
C7-N8: 1.353
C7=O9: 1.211
C6:N10: 1.373
N10:C11: 1.306
C11-N12: 1.415
N12=N13: 1.243
N13-C14: 1.435
C14:C15: 1.390
C15:C16: 1.384
C16:N17: 1.337
N17:C18: 1.330
C18:C19: 1.397
C19-S20: 1.770
S20-N21: 1.616
S20=O22: 1.430
S20=O23: 1.424
C11:N4: 1.363
C19:C14: 1.393
C1-H24: 1.087
C1-H25: 1.089
C1-H26: 1.084
N8-H27: 1.003
N8-H28: 1.003
C15-H29: 1.080
C16-H30: 1.082
C18-H31: 1.081
N21-H32: 1.007
N21-H33: 1.014

angle: value (degrees)
C1-C2-O3: 126.2
C1-C2-N4: 114.7
O3-C2-N4: 119.2
C2-N4-N5: 121.4
C2-N4-C11: 128.4
N5-N4-C11: 109.1
N4-N5-C6: 102.7
N5-C6-C7: 122.4
N5-C6-N10: 115.1
C7-C6-N10: 122.5
C6-C7-N8: 112.6
C6-C7-O9: 122.3
N8-C7-O9: 125.1
C6-N10-C11: 102.5